# Enthalpies of isomers (calculated, gas phase, 298.15 K)

## C8H4FNO4 (±3 kJ/mol)

isomer	ΔH relative to the lowest isomer listed (kJ/mol)
O=C(F)C(=O)c1ccc([N+](=O)[O-])cc1	0.0
O=C(C(=O)[N+](=O)[O-])c1ccc(F)cc1	63.1

## C11H19NO3S (±1.1 kJ/mol)

isomer	ΔH relative to the lowest isomer listed (kJ/mol)
CS(=O)(=O)[C@@H]1C[C@@H]2CCCC[C@H]2[C@H]1/C=N\O	0.0
CS(=O)(=O)[C@@H]1C[C@H]2CCCC[C@@H]2[C@@H]1/C=N/O	7.8
CS(=O)(=O)[C@@H]1C[C@@H]2CCCC[C@@H]2[C@@H]1/C=N/O	9.8
CS(=O)(=O)[C@@H]1C[C@@H]2CCCC[C@@H]2[C@@H]1/C=N\O	15.3

## C2H4BrN (±0.9 kJ/mol)

isomer	ΔH relative to the lowest isomer listed (kJ/mol)
CC(=N)Br	0.0
N/C=C\Br	35.0
BrN1CC1	188.3

## C9H11F5O (±1 kJ/mol)

isomer	ΔH relative to the lowest isomer listed (kJ/mol)
C=C[C@@H](C[C@H](C=C)C(F)F)OC(F)(F)F	0.0
C=C[C@H](C[C@H](C=C)C(F)F)OC(F)(F)F	1.1

## C8H8N6O4S2 (±4 kJ/mol)

isomer	ΔH relative to the lowest isomer listed (kJ/mol)
NS(=O)(=O)/C(=N\c1ccns1)NCC(=O)c1nnco1	0.0
CS(=O)(=O)COC[C@@H](C#N)Oc1nnc2nnsc2n1	172.2

## C10H11NO2 (±1 kJ/mol)

isomer	ΔH relative to the lowest isomer listed (kJ/mol)
O=C(O)C/N=C/Cc1ccccc1	0.0
O=C(O)C/N=C\Cc1ccccc1	8.7

## C13H19N3O (±3 kJ/mol)

isomer	ΔH relative to the lowest isomer listed (kJ/mol)
CC1(NC(=O)c2cccnc2CN)CCCC1	0.0
CN(C)[C@@H]1CCCCc2nc(C(N)=O)ccc21	4.6
Nc1ccc([C@@H](N)C(=O)NCC2CCC2)cc1	72.5
c1cc(O[C@@H]2CCN[C@H]3CCNC[C@@H]32)ccn1	105.1
CC(=O)NN1CCN(Cc2ccccc2)CC1	137.4

## C4H9BrN2 (±0.7 kJ/mol)

isomer	ΔH relative to the lowest isomer listed (kJ/mol)
CN(C)[C@@H]1N[C@H]1Br	0.0
CN(C)[C@@H]1N[C@@H]1Br	5.4